## Enthalpies of isomers of C5H7N3O3, calculated (gas phase, 298.15 K, from a machine-learned potential, ±0.009 eV)

isomer: ΔH relative to the lowest isomer listed (eV)
- NC(=O)[C@@H]1C(=O)N[C@@H]1C(N)=O: 0.000
- NC(=O)[C@@H]1C(=O)N[C@H]1C(N)=O: 0.016